Enthalpies of isomers, calculated (gas phase, 298.15 K)

C9H7F2N (±2 kJ/mol)

isomer	ΔH relative to the lowest isomer listed (kJ/mol)
FC(F)c1ccc2[nH]ccc2c1	0
FC(F)c1cccc2[nH]ccc12	0

C8H12N2S (±2 kJ/mol)

isomer	ΔH relative to the lowest isomer listed (kJ/mol)
CSc1cncc(N(C)C)c1	95
CSc1ccncc1N(C)C	91
CSc1cnccc1N(C)C	90
CSc1ccc(CN)cc1N	15
CSc1nccc(C(C)C)n1	9
CC(C)(C)c1ccnc(S)n1	0

C15H15BrN2O2 (±4 kJ/mol)

isomer	ΔH relative to the lowest isomer listed (kJ/mol)
C#CCC[C@H](C)c1c(Br)cc(CO)c(C#N)c1/C=N/O	387
COc1ccc([C@H](Br)CNC(=O)c2ccccn2)cc1	0

C4H3NOS2 (±1.5 kJ/mol)

isomer	ΔH relative to the lowest isomer listed (kJ/mol)
O=Cc1nc(S)cs1	2
O=Cc1csc(S)n1	0